Computed heats of reaction (gas phase, 298.15 K, machine-learned potential, ±2 kJ/mol)

| reaction | type | ΔH (kJ/mol) | Gibbs energy of reaction (kJ/mol) |
| --- | --- | --- | --- |
| C=CCNCC(=O)O + hydrogen chloride, Cl -> O=C(O)CNCCCCl | addition of hydrogen chloride to the C=C bond | -62.3 | -20.7 |
| C=CCNCC(=O)O + chlorine, ClCl -> C=CC(Cl)NCC(=O)O + hydrogen chloride, Cl | chlorination of a saturated carbon | -144.5 | -143.6 |
| C=CCNCC(=O)O + water, O -> CC(O)CNCC(=O)O | addition of water to the C=C bond | -64.7 | -15.3 |
| C=CCNCC(=O)O + hydrogen bromide, Br -> O=C(O)CNCCCBr | addition of hydrogen bromide to the C=C bond | -74.6 | -31.4 |
| C=CCNCC(=O)O + bromine, BrBr -> O=C(O)CNCC(Br)CBr | addition of bromine to the C=C bond | -129.4 | -82.0 |
| C=CCNCC(=O)O -> C=CCNC + carbon dioxide, O=C=O | loss of carbon dioxide | -25.2 | -71.3 |
| C=CCNCC(=O)O + methanol, CO -> C=CCNCC(=O)OC + water, O | esterification with methanol | -23.1 | -19.8 |
| C=CCNCC(=O)O + 1,3-butadiene, C=CC=C -> O=C(O)CNCC1CC=CCC1 | Diels-Alder reaction with 1,3-butadiene | -169.8 | -106.9 |